Conformers (computed, gas phase, atoms numbered as in the SMILES, hydrogens last, from a machine-learned potential, ±0.4 kJ/mol)

**C#Cc1cc(CC(C)=O)on1**

| conformer | shape | ΔE (kJ/mol) |
| --- | --- | --- |
| 1 | C4-C5-C6-C7 92°; C5-C6-C7-C8 45° | 0.0 |
| 2 | C4-C5-C6-C7 -86°; C5-C6-C7-C8 -66° | 0.4 |
| 3 | C4-C5-C6-C7 11°; C5-C6-C7-C8 171° | 1.0 |

**C#Cc1cc(CN)no1**

| conformer | shape | ΔE (kJ/mol) |
| --- | --- | --- |
| 1 | C4-C5-C6-N7 -48°; C5-C6-N7-H14 174° | 0.0 |
| 2 | C4-C5-C6-N7 -70°; C5-C6-N7-H14 -58° | 1.9 |

**C#Cc1cc(O)on1**

| conformer | shape | ΔE (kJ/mol) |
| --- | --- | --- |
| 1 | C4-C5-O6-H11 180° | 0.0 |
| 2 | C4-C5-O6-H11 0° | 6.1 |